# Proton affinities of CN(C)c1ccc2cccc(C(F)(F)F)c2c1, calculated (isolated molecules, 298.15 K, ±0.03 eV)

ion formed                         atom  proton affinity (eV)
C[NH+](C)c1ccc2cccc(C(F)(F)F)c2c1  N     9.691